Computed enthalpies of isomers (gas phase, 298.15 K, ±0.9 kJ/mol)

**C10H18O**

{"isomer": "C=C[C@H]1C[C@H](C(C)(C)C)CO1", "delta_h_relative_to_the_lowest_isomer_listed_kj_per_mol": 0.0}
{"isomer": "C=C[C@H]1C[C@@H](C(C)(C)C)CO1", "delta_h_relative_to_the_lowest_isomer_listed_kj_per_mol": 0.2}

**C7H12N2O3**

{"isomer": "O/N=C/[C@H]1CCOC[C@@H]1/C=N/O", "delta_h_relative_to_the_lowest_isomer_listed_kj_per_mol": 0.0}
{"isomer": "O/N=C\\[C@H]1CCOC[C@@H]1/C=N\\O", "delta_h_relative_to_the_lowest_isomer_listed_kj_per_mol": 1.9}
{"isomer": "O/N=C\\[C@H]1CCOC[C@H]1/C=N\\O", "delta_h_relative_to_the_lowest_isomer_listed_kj_per_mol": 4.2}
{"isomer": "O/N=C/[C@H]1CCOC[C@H]1/C=N/O", "delta_h_relative_to_the_lowest_isomer_listed_kj_per_mol": 4.3}